Computed conformers (isolated molecules, atoms numbered as in the SMILES, hydrogens last, from a machine-learned potential, ±0.1 kcal/mol)

**CN(C)[C@@]12CCCCO[C@H]1OCC2**

{"conformer": "1", "shape": "C1-N2-C4-C5 -175°", "relative_energy_kcal_per_mol": 0.00}
{"conformer": "2", "shape": "C1-N2-C4-C5 61°", "relative_energy_kcal_per_mol": 1.60}
{"conformer": "3", "shape": "C1-N2-C4-C5 52°", "relative_energy_kcal_per_mol": 4.15}
{"conformer": "4", "shape": "C1-N2-C4-C5 -93°", "relative_energy_kcal_per_mol": 4.91}
{"conformer": "5", "shape": "C1-N2-C4-C5 -174°", "relative_energy_kcal_per_mol": 5.80}

**CC(=O)CC[C@@](N)(O)C(=O)O**

{"conformer": "1", "shape": "C1-C2-C4-C5 -164°; C2-C4-C5-C6 60°; C4-C5-C6-N7 153°; C5-C6-N7-H19 157°; C5-C6-O8-H21 41°; hydrogen bond O8-H···O3 1.85 Å; hydrogen bond O11-H···N7 1.92 Å", "relative_energy_kcal_per_mol": 0.00}
{"conformer": "2", "shape": "C1-C2-C4-C5 -170°; C2-C4-C5-C6 -175°; C4-C5-C6-N7 62°; C5-C6-N7-H19 160°; C5-C6-O8-H21 87°; hydrogen bond O8-H···O10 2.20 Å; hydrogen bond O11-H···N7 1.98 Å", "relative_energy_kcal_per_mol": 1.25}
{"conformer": "3", "shape": "C1-C2-C4-C5 154°; C2-C4-C5-C6 -78°; C4-C5-C6-N7 48°; C5-C6-N7-H19 172°; C5-C6-O8-H21 97°; hydrogen bond O8-H···O10 2.05 Å", "relative_energy_kcal_per_mol": 2.30}
{"conformer": "4", "shape": "C1-C2-C4-C5 155°; C2-C4-C5-C6 -81°; C4-C5-C6-N7 -177°; C5-C6-N7-H19 50°; C5-C6-O8-H21 -178°", "relative_energy_kcal_per_mol": 2.81}
{"conformer": "5", "shape": "C1-C2-C4-C5 -154°; C2-C4-C5-C6 82°; C4-C5-C6-N7 -52°; C5-C6-N7-H19 -57°; C5-C6-O8-H21 74°", "relative_energy_kcal_per_mol": 3.35}

**C[S@@](=O)C[C@@H](CC=O)C(C)(C)C**

{"conformer": "1", "shape": "C1-S2-C4-C5 179°; S2-C4-C5-C6 57°; C4-C5-C6-C7 -88°; C5-C6-C7-O8 -23°; C4-C5-C9-C10 169°", "relative_energy_kcal_per_mol": 0.00}
{"conformer": "2", "shape": "C1-S2-C4-C5 -178°; S2-C4-C5-C6 75°; C4-C5-C6-C7 -141°; C5-C6-C7-O8 6°; C4-C5-C9-C10 -53°", "relative_energy_kcal_per_mol": 0.36}
{"conformer": "3", "shape": "C1-S2-C4-C5 76°; S2-C4-C5-C6 53°; C4-C5-C6-C7 -92°; C5-C6-C7-O8 -14°; C4-C5-C9-C10 -69°", "relative_energy_kcal_per_mol": 0.45}
{"conformer": "4", "shape": "C1-S2-C4-C5 167°; S2-C4-C5-C6 -60°; C4-C5-C6-C7 -67°; C5-C6-C7-O8 -1°; C4-C5-C9-C10 156°", "relative_energy_kcal_per_mol": 1.03}
{"conformer": "5", "shape": "C1-S2-C4-C5 158°; S2-C4-C5-C6 -64°; C4-C5-C6-C7 -66°; C5-C6-C7-O8 96°; C4-C5-C9-C10 41°", "relative_energy_kcal_per_mol": 1.72}

**C[S@@](=O)C[C@H](CC=O)C(C)(C)C**

{"conformer": "1", "shape": "C1-S2-C4-C5 -61°; S2-C4-C5-C6 -59°; C4-C5-C6-C7 95°; C5-C6-C7-O8 28°; C4-C5-C9-C10 -54°", "relative_energy_kcal_per_mol": 0.00}
{"conformer": "2", "shape": "C1-S2-C4-C5 -173°; S2-C4-C5-C6 70°; C4-C5-C6-C7 69°; C5-C6-C7-O8 3°; C4-C5-C9-C10 -39°", "relative_energy_kcal_per_mol": 0.54}
{"conformer": "3", "shape": "C1-S2-C4-C5 -170°; S2-C4-C5-C6 -71°; C4-C5-C6-C7 148°; C5-C6-C7-O8 139°; C4-C5-C9-C10 54°", "relative_energy_kcal_per_mol": 1.21}
{"conformer": "4", "shape": "C1-S2-C4-C5 -77°; S2-C4-C5-C6 -83°; C4-C5-C6-C7 146°; C5-C6-C7-O8 135°; C4-C5-C9-C10 175°", "relative_energy_kcal_per_mol": 1.56}
{"conformer": "5", "shape": "C1-S2-C4-C5 85°; S2-C4-C5-C6 -146°; C4-C5-C6-C7 76°; C5-C6-C7-O8 8°; C4-C5-C9-C10 -168°", "relative_energy_kcal_per_mol": 1.59}

**Cc1ccc(-c2ccc(B(O)O)o2)cc1**

{"conformer": "1", "shape": "C4-C5-C6-C7 -6°; C8-C9-B10-O11 179°; C9-B10-O11-H23 0°; C9-B10-O12-H24 180°", "relative_energy_kcal_per_mol": 0.00}
{"conformer": "2", "shape": "C4-C5-C6-C7 -6°; C8-C9-B10-O11 179°; C9-B10-O11-H23 0°; C9-B10-O12-H24 0°", "relative_energy_kcal_per_mol": 2.19}
{"conformer": "3", "shape": "C4-C5-C6-C7 -5°; C8-C9-B10-O11 179°; C9-B10-O11-H23 180°; C9-B10-O12-H24 -1°", "relative_energy_kcal_per_mol": 2.23}

**C1CC[C@@H](CNc2nnon2)SC1**

{"conformer": "1", "shape": "C3-C4-C5-N6 -178°; C4-C5-N6-C7 179°; C5-N6-C7-N8 167°; C5 on C4 axial", "relative_energy_kcal_per_mol": 0.00}
{"conformer": "2", "shape": "C3-C4-C5-N6 -175°; C4-C5-N6-C7 69°; C5-N6-C7-N8 27°; C5 on C4 equatorial", "relative_energy_kcal_per_mol": 0.75}
{"conformer": "3", "shape": "C3-C4-C5-N6 -174°; C4-C5-N6-C7 178°; C5-N6-C7-N8 -26°; C5 on C4 equatorial", "relative_energy_kcal_per_mol": 1.25}
{"conformer": "4", "shape": "C3-C4-C5-N6 60°; C4-C5-N6-C7 -174°; C5-N6-C7-N8 26°; C5 on C4 equatorial", "relative_energy_kcal_per_mol": 1.64}
{"conformer": "5", "shape": "C3-C4-C5-N6 -68°; C4-C5-N6-C7 157°; C5-N6-C7-N8 -34°; C5 on C4 equatorial", "relative_energy_kcal_per_mol": 2.78}